Molecules in contact, calculated (isolated molecules, best geometry found, against the relaxed molecules far apart, ±0.4 kJ/mol)

pair: binding energy (kJ/mol)
- [Br-] with c1ccc2[nH]ccc2c1: 88.0
- C=CCCP with CN(C)C: 14.3
- FC/C=C/Br with COC=O: 20.5
- [OH3+] with Fc1ccccc1: 100.2
- C/C=C(/C)CC with COC=O: 16.8
- N#CCF with N: 22.0